**Bonds broken and formed, computed (gas phase, 298.15 K, bond dissociation enthalpies in kcal/mol, ±0.6 kcal/mol)**

C=C(COC=COC(C)=O)S(C)=O + O (water) → C=C(COC=CO)S(C)=O + CC(=O)O (acetic acid)
Broken: C-O in C=C(COC=COC(C)=O)S(C)=O 98.2, O-H in O (water) 118.6
Formed: C-O in C=C(COC=CO)S(C)=O 108.9, O-H in CC(=O)O (acetic acid) 109.3
ΔH = 216.8 - 218.2 = -1.4 kcal/mol